Calculated geometry and vibrations (gas phase, Å, at the energy minimum)

**NC(=O)c1nc(/C(=N\O)OC(F)(F)F)no1, C5H3F3N4O4**

Harmonic vibrations (cm^-1): 8, 26, 57, 76, 91, 126, 163, 198, 230, 248, 300, 306, 352, 377, 398, 419, 457, 495, 552, 562, 582, 614, 629, 657, 681, 699, 760, 792, 810, 904, 952, 1011, 1030, 1078, 1107, 1232, 1244, 1257, 1270, 1294, 1374, 1417, 1435, 1535, 1600, 1624, 1711, 1798, 3597, 3740, 3828
Zero-point energy: 285 kJ/mol
Entropy at 298.15 K (vibrations below 60 cm^-1 counted as 60): 505.0 J/(mol K)
Rotational constants (GHz): 0.990, 0.283, 0.229

19
NC(=O)c1nc(/C(=N\O)OC(F)(F)F)no1
C -1.05 2.97 -0.74
C 0.27 -1.92 0.75
O 2.29 1.12 -2.10
H 2.72 1.75 -2.69
C -0.26 -3.00 1.65
C 0.45 1.15 -0.88
N 1.65 -0.98 -0.65
N -0.26 -0.75 0.54
O 0.32 -4.05 1.77
O 1.40 -2.13 0.08
F -1.27 3.09 -2.04
F -0.15 3.88 -0.38
N -1.41 -2.64 2.25
F -2.18 3.23 -0.10
H -1.84 -3.29 2.88
N 1.18 1.82 -1.69
C 0.64 -0.20 -0.34
H -1.81 -1.73 2.08
O -0.69 1.71 -0.38

**C=CC[C@@H](O)/C=C/CN, C7H13NO**

Harmonic vibrations (cm^-1): 41, 65, 94, 110, 122, 200, 246, 275, 319, 374, 411, 425, 476, 510, 537, 672, 819, 861, 891, 926, 948, 952, 994, 999, 1028, 1046, 1082, 1109, 1131, 1164, 1184, 1241, 1263, 1292, 1295, 1320, 1327, 1340, 1368, 1419, 1446, 1456, 1484, 1512, 1658, 1689, 1732, 2993, 2996, 3041, 3057, 3095, 3140, 3144, 3148, 3150, 3236, 3505, 3594, 3786
Zero-point energy: 507 kJ/mol
Entropy at 298.15 K (vibrations below 60 cm^-1 counted as 60): 428.8 J/(mol K)
Rotational constants (GHz): 5.459, 0.557, 0.530

22
C=CC[C@@H](O)/C=C/CN
H -0.76 -3.27 -0.14
H -0.42 1.22 -1.63
H 0.75 3.28 -0.84
H 1.29 0.79 0.10
C 0.22 0.67 0.34
H -1.16 -1.02 0.52
H 1.18 -3.83 1.22
N 1.24 -3.98 0.22
C -0.22 3.00 -0.46
C 0.66 -1.70 -0.30
H -0.02 2.01 1.73
C -0.99 3.91 0.14
C -0.60 1.55 -0.61
H -1.66 1.41 -0.39
H 1.67 -1.44 -0.59
H -0.66 4.93 0.25
H -1.97 3.66 0.52
O -0.02 1.04 1.69
C 0.27 -3.13 -0.47
H 0.31 -3.39 -1.53
H 1.03 -4.96 0.06
C -0.15 -0.76 0.20

**C=C[C@@H](OC/C=C\OC(C)=O)SC, C9H14O3S**

Harmonic vibrations (cm^-1): 22, 28, 36, 49, 67, 85, 108, 116, 151, 171, 207, 229, 256, 290, 317, 376, 408, 446, 484, 582, 599, 607, 636, 658, 729, 782, 790, 919, 928, 942, 966, 974, 977, 984, 998, 1014, 1016, 1072, 1073, 1091, 1158, 1189, 1251, 1257, 1276, 1304, 1314, 1343, 1352, 1376, 1410, 1424, 1464, 1479, 1479, 1485, 1497, 1509, 1694, 1715, 1822, 3044, 3051, 3063, 3064, 3126, 3138, 3144, 3147, 3150, 3176, 3185, 3198, 3236, 3241
Zero-point energy: 574 kJ/mol
Entropy at 298.15 K (vibrations below 60 cm^-1 counted as 60): 534.3 J/(mol K)
Rotational constants (GHz): 0.933, 0.425, 0.388

27
C=C[C@@H](OC/C=C\OC(C)=O)SC
H -2.99 1.53 0.78
H 2.60 0.57 -1.75
C -1.49 2.43 1.94
H -2.23 1.22 -3.08
H 2.16 -1.88 1.85
H -2.14 3.16 2.39
C 3.38 -0.14 -1.48
O 1.83 -1.20 -0.09
O 3.85 -0.73 0.81
H -0.10 0.48 0.89
C 3.10 -0.70 -0.13
C -1.08 0.52 0.40
H -0.19 -2.49 2.19
C 0.11 -2.07 1.24
C -0.93 -1.84 0.19
H -1.62 -2.68 0.15
O -1.75 -0.71 0.50
C 1.39 -1.75 1.10
C -2.33 1.18 -2.00
H -2.95 0.33 -1.73
C -1.94 1.55 1.05
H 4.35 0.34 -1.48
H -0.45 2.45 2.23
H 3.36 -0.94 -2.22
H -0.48 -1.71 -0.79
H -2.78 2.10 -1.65
S -0.67 0.96 -1.33

**CCN(CC(=O)O)C(=O)O, C5H9NO4**

Harmonic vibrations (cm^-1): 36, 67, 86, 117, 185, 241, 259, 293, 384, 424, 441, 538, 546, 598, 606, 721, 782, 798, 824, 852, 897, 957, 1003, 1100, 1114, 1165, 1189, 1268, 1294, 1346, 1363, 1376, 1406, 1428, 1442, 1475, 1498, 1504, 1516, 1542, 1741, 1835, 3046, 3065, 3072, 3127, 3129, 3153, 3159, 3489, 3806
Zero-point energy: 403 kJ/mol
Entropy at 298.15 K (vibrations below 60 cm^-1 counted as 60): 418.0 J/(mol K)
Rotational constants (GHz): 1.763, 1.170, 0.821

19
CCN(CC(=O)O)C(=O)O
H 2.04 0.57 0.67
H -1.55 -0.32 -2.90
H -0.43 0.54 1.96
C 0.32 1.45 -0.30
O 1.06 -1.42 2.35
H -0.79 -2.32 0.16
C 0.20 -1.44 1.52
H 0.06 1.91 -1.25
C -1.21 -0.34 -1.08
C 1.78 1.03 -0.28
H 1.99 0.33 -1.08
H -1.74 -0.52 1.42
O -1.09 0.26 -2.28
H 0.11 2.17 0.49
H 2.41 1.91 -0.41
C -0.70 -0.23 1.26
O -1.83 -1.38 -0.94
O -0.05 -2.51 0.77
N -0.58 0.31 -0.09

**CN(/C=C/c1ccncc1)CCc1ccccc1, C16H18N2**

Harmonic vibrations (cm^-1): 26, 28, 34, 56, 76, 94, 122, 155, 195, 238, 263, 272, 309, 344, 365, 388, 410, 431, 479, 499, 513, 543, 577, 624, 629, 678, 710, 750, 761, 778, 788, 822, 841, 858, 873, 897, 920, 950, 960, 971, 977, 986, 1000, 1005, 1007, 1019, 1044, 1050, 1089, 1097, 1109, 1112, 1146, 1172, 1183, 1199, 1224, 1231, 1244, 1246, 1270, 1276, 1330, 1335, 1353, 1360, 1367, 1392, 1402, 1428, 1446, 1464, 1484, 1488, 1492, 1494, 1524, 1533, 1536, 1592, 1632, 1642, 1653, 1690, 2988, 3036, 3042, 3075, 3083, 3096, 3131, 3162, 3162, 3163, 3172, 3177, 3182, 3185, 3186, 3190, 3196, 3208
Zero-point energy: 801 kJ/mol
Entropy at 298.15 K (vibrations below 60 cm^-1 counted as 60): 538.7 J/(mol K)
Rotational constants (GHz): 0.608, 0.309, 0.229

36
CN(/C=C/c1ccncc1)CCc1ccccc1
C -1.97 -1.02 -2.49
H 3.99 1.08 1.03
H -0.60 1.97 2.37
C 2.41 -0.07 0.12
N -0.72 -0.14 2.20
C -2.05 -0.66 1.97
H 1.67 1.10 1.78
C 3.15 -1.14 -1.91
C 3.71 0.44 0.20
C -0.61 1.07 2.99
H 0.31 1.04 3.58
H -0.69 -0.04 -3.92
H -2.15 -1.88 -3.12
H 1.15 -1.29 -1.17
C 2.14 -0.88 -0.99
H -1.95 -1.68 1.59
C -1.53 1.18 -0.87
H -0.30 1.93 -2.46
C -2.34 0.15 -0.40
C -2.90 0.17 0.99
H 2.94 -1.77 -2.77
H -3.91 -0.24 0.99
H -1.45 1.12 3.68
H -2.56 -0.72 2.93
H -1.34 2.04 -0.23
C -0.94 1.12 -2.12
H 0.03 -1.24 0.64
H -2.97 1.20 1.35
H -3.18 -1.76 -0.89
C 0.25 -0.40 1.28
C 4.64 0.12 -0.77
N 4.39 -0.66 -1.83
C -1.15 0.02 -2.94
C 1.42 0.27 1.13
H 5.65 0.52 -0.71
C -2.55 -0.95 -1.23

**CN(/C=C\c1ccncc1)CCc1ccccc1, C16H18N2**

Harmonic vibrations (cm^-1): 24, 26, 42, 54, 70, 99, 125, 143, 225, 228, 251, 266, 309, 356, 398, 413, 413, 434, 472, 498, 534, 564, 581, 628, 675, 713, 720, 727, 759, 763, 778, 788, 833, 862, 892, 897, 916, 949, 958, 969, 984, 990, 1004, 1007, 1007, 1019, 1036, 1050, 1088, 1094, 1105, 1106, 1151, 1170, 1177, 1199, 1221, 1224, 1234, 1243, 1263, 1288, 1298, 1331, 1354, 1359, 1377, 1397, 1436, 1441, 1460, 1472, 1484, 1490, 1491, 1496, 1523, 1534, 1536, 1588, 1633, 1642, 1654, 1681, 3018, 3021, 3035, 3076, 3084, 3092, 3129, 3130, 3162, 3164, 3167, 3168, 3175, 3185, 3189, 3193, 3207, 3211
Zero-point energy: 802 kJ/mol
Entropy at 298.15 K (vibrations below 60 cm^-1 counted as 60): 537.1 J/(mol K)
Rotational constants (GHz): 0.668, 0.294, 0.227

36
CN(/C=C\c1ccncc1)CCc1ccccc1
H 0.42 3.41 -1.00
C 1.96 2.06 -0.34
C -1.57 -2.86 -0.13
C 2.29 1.22 2.01
H 2.17 -0.59 -0.84
C 2.44 0.18 2.93
H -2.17 0.75 0.41
C -0.85 1.32 -1.74
H -1.26 1.86 1.45
C -1.57 0.28 -2.23
C 0.53 2.62 -0.25
C -3.16 -1.60 -1.92
H 2.26 2.24 2.36
H -4.43 -3.30 -1.58
C 2.38 -1.42 1.13
H 0.37 3.07 0.73
N -2.73 -3.45 -0.44
C 2.19 0.95 0.65
C -1.96 -0.97 -1.58
H -0.53 2.08 -2.45
H -0.65 0.23 1.14
H 2.58 -1.95 3.20
H 2.42 -2.44 0.78
H -0.94 -3.38 0.57
H -0.18 -1.26 -0.40
C 2.24 -0.37 0.22
H 2.13 1.70 -1.35
H 2.66 2.88 -0.16
H 2.52 0.40 3.98
H -1.87 0.38 -3.27
C 2.47 -1.14 2.49
H -3.84 -1.15 -2.63
C -1.15 -1.65 -0.67
C -1.17 1.08 0.70
C -3.50 -2.81 -1.33
N -0.50 1.63 -0.46